Deprotonation enthalpies (calculated, gas phase, 298.15 K, from a machine-learned potential, ±0.02 eV)

**NCC1CCCN1**

ion formed: atom, deprotonation enthalpy (eV)
- NCC1CCC[N-]1: N, 16.635
- [NH-]CC1CCCN1: N, 16.952

**NCC1CCCNC1**

- NCC1CCC[N-]C1: N, 16.852
- [NH-]CC1CCCNC1: N, 17.119